Bond dissociation enthalpies (computed, isolated molecules, 298.15 K, ±0.019 eV)

Fc1cc(C(F)(F)F)[nH]n1:

bond	radicals formed	bond dissociation enthalpy (eV)
C-F	[F] + FC(F)(F)c1c[c]n[nH]1	5.612
C-C	Fc1c[c][nH]n1 + F[C](F)F	4.934
C-F	F[C](F)c1cc(F)n[nH]1 + [F]	5.179
C-H	Fc1[c]c(C(F)(F)F)[nH]n1 + [H]	5.345
N-H	FC1=N[N]C(C(F)(F)F)=C1 + [H]	4.606

Fc1cc(S)[nH]n1:

bond	radicals formed	bond dissociation enthalpy (eV)
C-F	[F] + Sc1c[c]n[nH]1	5.597
C-S	Fc1c[c][nH]n1 + [SH]	4.082
C-H	Fc1[c]c(S)[nH]n1 + [H]	5.323
S-H	Fc1cc([S])[nH]n1 + [H]	3.326
N-H	FC1=N[N]C(S)=C1 + [H]	4.228

Fc1cc[nH]n1:

bond	radicals formed	bond dissociation enthalpy (eV)
C-F	[F] + [c]1cc[nH]n1	5.615
C-H	Fc1[c]c[nH]n1 + [H]	5.306
C-H	Fc1c[c][nH]n1 + [H]	5.185
N-H	FC1=N[N]C=C1 + [H]	4.575